# Computed deprotonation enthalpies (gas phase, 298.15 K, from a machine-learned potential, ±0.5 kcal/mol)

## Nc1ccc(C(Cl)CO)cc1

ion formed	atom	deprotonation enthalpy (kcal/mol)
Nc1ccc(C(Cl)C[O-])cc1	O	366.1

## Brc1nc2ccccc2[nH]1

ion formed	atom	deprotonation enthalpy (kcal/mol)
Brc1nc2ccccc2[n-]1	N	331.4

## CN(CCl)C(=O)CS

ion formed	atom	deprotonation enthalpy (kcal/mol)
CN(CCl)C(=O)C[S-]	S	338.3
CN(CCl)C(=O)[CH-]S	C	353.3